# Computed proton affinities of CCc1cccc(NC(=O)CN(C)C)c1 (gas phase, 298.15 K, ±3 kJ/mol)

ion formed,atom,proton affinity (kJ/mol)
CCc1cccc(NC(=O)C[NH+](C)C)c1,N,961.7
CCc1cccc(NC(=[OH+])CN(C)C)c1,O,928.8